## Conformers of C=C/C=C(/C(=O)CC(=O)O)c1ccco1 (calculated, gas phase, atoms numbered as in the SMILES, hydrogens last, ±0.004 eV)

conformer	shape	ΔE (eV)
1	C1-C2-C3-C4 -176°; C3-C4-C5-O6 17°; C4-C5-C7-C8 157°; C5-C7-C8-O9 -159°; C7-C8-O10-H22 -8°; hydrogen bond O10-H···O6 1.73 Å	0.000
2	C1-C2-C3-C4 -175°; C3-C4-C5-O6 18°; C4-C5-C7-C8 52°; C5-C7-C8-O9 37°; C7-C8-O10-H22 -179°	0.029
3	C1-C2-C3-C4 -176°; C3-C4-C5-O6 13°; C4-C5-C7-C8 167°; C5-C7-C8-O9 102°; C7-C8-O10-H22 177°	0.050